# Conformers (computed, isolated molecules, atoms numbered as in the SMILES, hydrogens last, ±0.4 kJ/mol)

## C/C(=C\CCO)CC(=O)O

conformer: shape | energy above the lowest (kJ/mol)
1: C2-C3-C4-C5 -103°; C3-C4-C5-O6 63°; C4-C5-O6-H19 -52°; C1-C2-C7-C8 -68°; C2-C7-C8-O9 -5° | 0.0
2: C2-C3-C4-C5 71°; C3-C4-C5-O6 49°; C4-C5-O6-H19 -72°; C1-C2-C7-C8 -83°; C2-C7-C8-O9 -20°; hydrogen bond O6-H···O9 2.29 Å | 0.5
3: C2-C3-C4-C5 86°; C3-C4-C5-O6 59°; C4-C5-O6-H19 -63°; C1-C2-C7-C8 68°; C2-C7-C8-O9 6° | 5.5
4: C2-C3-C4-C5 -99°; C3-C4-C5-O6 -174°; C4-C5-O6-H19 -65°; C1-C2-C7-C8 68°; C2-C7-C8-O9 5° | 5.5
5: C2-C3-C4-C5 -103°; C3-C4-C5-O6 -175°; C4-C5-O6-H19 -180°; C1-C2-C7-C8 -67°; C2-C7-C8-O9 -4° | 6.0

## O=C(N[C@H]1CC[C@H]2N[C@H]21)[C@]12CC[C@H]1C[C@H]1CCC[C@H]1C2

1: O1-C2-N3-C4 9°; C2-N3-C4-C5 87°; O1-C2-C10-C11 132° | 0.0
2: O1-C2-N3-C4 0°; C2-N3-C4-C5 126°; O1-C2-C10-C11 133° | 0.3
3: O1-C2-N3-C4 2°; C2-N3-C4-C5 78°; O1-C2-C10-C11 131° | 2.8
4: O1-C2-N3-C4 0°; C2-N3-C4-C5 -56°; O1-C2-C10-C11 124°; hydrogen bond N8-H···O1 2.16 Å | 3.5
5: O1-C2-N3-C4 -14°; C2-N3-C4-C5 172°; O1-C2-C10-C11 -59° | 5.1

## O=C(N[C@H]1CC[C@H]2N[C@H]21)[C@@]12CC[C@H]1C[C@H]1CCC[C@@H]1C2

1: O1-C2-N3-C4 -9°; C2-N3-C4-C5 165°; O1-C2-C10-C11 -86°; C2 on C10 axial; C11 on C10 equatorial; C12 on C13 equatorial; C16 on C15 equatorial; C18 on C19 equatorial | 0.0
2: O1-C2-N3-C4 -13°; C2-N3-C4-C5 176°; O1-C2-C10-C11 -80°; C2 on C10 axial; C11 on C10 equatorial; C12 on C13 equatorial; C16 on C15 equatorial; C18 on C19 equatorial | 0.1
3: O1-C2-N3-C4 9°; C2-N3-C4-C5 88°; O1-C2-C10-C11 -89°; C2 on C10 axial; C11 on C10 equatorial; C12 on C13 equatorial; C16 on C15 equatorial; C18 on C19 equatorial | 0.3
4: O1-C2-N3-C4 10°; C2-N3-C4-C5 82°; O1-C2-C10-C11 -93°; C2 on C10 axial; C11 on C10 equatorial; C12 on C13 equatorial; C16 on C15 equatorial; C18 on C19 equatorial | 0.5
5: O1-C2-N3-C4 0°; C2-N3-C4-C5 119°; O1-C2-C10-C11 -88°; C2 on C10 axial; C11 on C10 equatorial; C12 on C13 equatorial; C16 on C15 equatorial; C18 on C19 equatorial | 0.8